Computed conformers of CCOC[Si@](C)(CF)[C@H]1NC[C@H](Cl)C[C@@H]1C(=O)OC (gas phase, atoms numbered as in the SMILES, hydrogens last, ±0.004 eV)

conformer	shape	ΔE (eV)
1	C1-C2-O3-C4 -73°; C2-O3-C4-Si5 -172°; O3-C4-Si5-C6 -163°; C4-Si5-C7-F8 175°; C4-Si5-C9-N10 -40°; Si5 on C9 equatorial; Cl13 on C12 equatorial; C16 on C15 equatorial	0.000
2	C1-C2-O3-C4 180°; C2-O3-C4-Si5 -178°; O3-C4-Si5-C6 -60°; C4-Si5-C7-F8 63°; C4-Si5-C9-N10 61°; Si5 on C9 equatorial; Cl13 on C12 equatorial; C16 on C15 equatorial	0.067
3	C1-C2-O3-C4 -179°; C2-O3-C4-Si5 -175°; O3-C4-Si5-C6 66°; C4-Si5-C7-F8 166°; C4-Si5-C9-N10 148°; Si5 on C9 equatorial; Cl13 on C12 equatorial; C16 on C15 equatorial	0.071
4	C1-C2-O3-C4 68°; C2-O3-C4-Si5 65°; O3-C4-Si5-C6 154°; C4-Si5-C7-F8 179°; C4-Si5-C9-N10 110°; Si5 on C9 equatorial; Cl13 on C12 equatorial; C16 on C15 equatorial	0.081
5	C1-C2-O3-C4 73°; C2-O3-C4-Si5 173°; O3-C4-Si5-C6 64°; C4-Si5-C7-F8 -167°; C4-Si5-C9-N10 -67°; Si5 on C9 equatorial; Cl13 on C12 equatorial; C16 on C15 equatorial	0.091